Conformers, calculated (gas phase, atoms numbered as in the SMILES, hydrogens last, from a machine-learned potential, ±0.004 eV)

C[C@@H]1[C@H](C=O)[C@@]1(N(C)c1ccoc1)P(C)C:

conformer,shape,relative energy (eV)
1,C2-C3-C4-O5 142°; C3-C6-N7-C8 -145°; C6-N7-C9-C10 -47°; C3-C6-P14-C15 48°,0.000
2,C2-C3-C4-O5 137°; C3-C6-N7-C8 -140°; C6-N7-C9-C10 -22°; C3-C6-P14-C15 -116°,0.011
3,C2-C3-C4-O5 139°; C3-C6-N7-C8 -136°; C6-N7-C9-C10 -30°; C3-C6-P14-C15 -81°,0.034
4,C2-C3-C4-O5 138°; C3-C6-N7-C8 -147°; C6-N7-C9-C10 163°; C3-C6-P14-C15 51°,0.046
5,C2-C3-C4-O5 147°; C3-C6-N7-C8 73°; C6-N7-C9-C10 -167°; C3-C6-P14-C15 -70°,0.054

C[C@@H]1[C@H](C=O)[C@]1(N(C)c1ccoc1)P(C)C:

conformer,shape,relative energy (eV)
1,C2-C3-C4-O5 156°; C3-C6-N7-C8 111°; C6-N7-C9-C10 -21°; C3-C6-P14-C15 -163°,0.000
2,C2-C3-C4-O5 154°; C3-C6-N7-C8 -43°; C6-N7-C9-C10 -169°; C3-C6-P14-C15 89°,0.026
3,C2-C3-C4-O5 162°; C3-C6-N7-C8 109°; C6-N7-C9-C10 172°; C3-C6-P14-C15 -162°,0.038

C[C@@H]1[C@@H](C=O)[C@@]1(O[C@H](Br)C[Si](C)(C)CNC(=O)O)OC(F)(F)F:

conformer,shape,relative energy (eV)
1,C2-C3-C4-O5 9°; C3-C6-O7-C8 94°; C6-O7-C8-Br9 -66°; O7-C8-C10-Si11 -62°; C8-C10-Si11-C12 72°,0.000
2,C2-C3-C4-O5 -144°; C3-C6-O7-C8 84°; C6-O7-C8-Br9 -82°; O7-C8-C10-Si11 -173°; C8-C10-Si11-C12 29°,0.004
3,C2-C3-C4-O5 8°; C3-C6-O7-C8 86°; C6-O7-C8-Br9 -81°; O7-C8-C10-Si11 62°; C8-C10-Si11-C12 -33°,0.039
4,C2-C3-C4-O5 9°; C3-C6-O7-C8 85°; C6-O7-C8-Br9 -83°; O7-C8-C10-Si11 40°; C8-C10-Si11-C12 50°,0.077
5,C2-C3-C4-O5 -144°; C3-C6-O7-C8 54°; C6-O7-C8-Br9 -95°; O7-C8-C10-Si11 -173°; C8-C10-Si11-C12 150°,0.137

C[C@@H]1[C@@H](C=O)C[C@@]2(NOC(F)(F)F)CCCC[C@@]12P(C)C:

conformer,shape,relative energy (eV)
1,C2-C3-C4-O5 1°; C6-C7-N8-O9 70°; C7-N8-O9-C10 -136°; N8-O9-C10-F11 -60°; C17-C18-P19-C20 40°; C6 on C7 equatorial; N8 on C7 axial; P19 on C18 equatorial; C2 on C18 axial,0.000
2,C2-C3-C4-O5 117°; C6-C7-N8-O9 72°; C7-N8-O9-C10 -137°; N8-O9-C10-F11 -61°; C17-C18-P19-C20 -43°; C6 on C7 axial; N8 on C7 equatorial; P19 on C18 axial; C2 on C18 equatorial,0.049
3,C2-C3-C4-O5 115°; C6-C7-N8-O9 56°; C7-N8-O9-C10 135°; N8-O9-C10-F11 61°; C17-C18-P19-C20 -73°; C6 on C7 axial; N8 on C7 equatorial; P19 on C18 axial; C2 on C18 equatorial,0.113
4,C2-C3-C4-O5 112°; C6-C7-N8-O9 -175°; C7-N8-O9-C10 -138°; N8-O9-C10-F11 61°; C17-C18-P19-C20 -58°; C6 on C7 equatorial; N8 on C7 axial; P19 on C18 equatorial; C2 on C18 axial,0.121
5,C2-C3-C4-O5 117°; C6-C7-N8-O9 -52°; C7-N8-O9-C10 137°; N8-O9-C10-F11 180°; C17-C18-P19-C20 -60°; C6 on C7 axial; N8 on C7 equatorial; P19 on C18 axial; C2 on C18 equatorial,0.205

C[C@@H]1[C@H](C=O)C[C@@]2(NOC(F)(F)F)CCCC[C@]12P(C)C:

conformer,shape,relative energy (eV)
1,C2-C3-C4-O5 105°; C6-C7-N8-O9 81°; C7-N8-O9-C10 -152°; N8-O9-C10-F11 -175°; C17-C18-P19-C20 -154°; C6 on C7 equatorial; N8 on C7 axial; P19 on C18 axial; C2 on C18 equatorial,0.000
2,C2-C3-C4-O5 -148°; C6-C7-N8-O9 74°; C7-N8-O9-C10 -165°; N8-O9-C10-F11 -179°; C17-C18-P19-C20 -154°; C6 on C7 equatorial; N8 on C7 axial; P19 on C18 axial; C2 on C18 equatorial,0.046
3,C2-C3-C4-O5 88°; C6-C7-N8-O9 53°; C7-N8-O9-C10 141°; N8-O9-C10-F11 58°; C17-C18-P19-C20 -153°; C6 on C7 equatorial; N8 on C7 axial; P19 on C18 axial; C2 on C18 equatorial,0.061
4,C2-C3-C4-O5 104°; C6-C7-N8-O9 81°; C7-N8-O9-C10 -148°; N8-O9-C10-F11 -176°; C17-C18-P19-C20 32°; C6 on C7 equatorial; N8 on C7 axial; P19 on C18 axial; C2 on C18 equatorial,0.144
5,C2-C3-C4-O5 -126°; C6-C7-N8-O9 158°; C7-N8-O9-C10 157°; N8-O9-C10-F11 -65°; C17-C18-P19-C20 -152°; C6 on C7 equatorial; N8 on C7 axial; P19 on C18 axial; C2 on C18 equatorial,0.152

C[C@@H]1[C@@H](C=O)CC[C@]1(C)/N=N/c1nc(F)cn1C:

conformer,shape,relative energy (eV)
1,C2-C3-C4-O5 -1°; C7-C8-N10-N11 129°; N10-N11-C12-N13 -2°,0.000
2,C2-C3-C4-O5 114°; C7-C8-N10-N11 122°; N10-N11-C12-N13 -4°,0.029
3,C2-C3-C4-O5 -116°; C7-C8-N10-N11 -7°; N10-N11-C12-N13 0°,0.054
4,C2-C3-C4-O5 115°; C7-C8-N10-N11 3°; N10-N11-C12-N13 1°,0.068
5,C2-C3-C4-O5 116°; C7-C8-N10-N11 78°; N10-N11-C12-N13 -5°,0.071